Computed interaction energies (isolated molecules, molecules kept rigid in the shapes that they have in contact, zero with the same shapes far apart, from a machine-learned potential, ±0.004 eV):

C#C and c1ccsc1, C···S

distance (Å)  energy (eV)
3.48          -0.060
3.68          -0.103
3.88          -0.113
4.08          -0.108
4.28          -0.096
4.58          -0.076
4.88          -0.058
5.38          -0.036
5.88          -0.023
6.88          -0.010
7.88          -0.004
9.88          -0.001

C[N+](=O)[O-] and c1ccc2ccccc2c1, N···C

distance (Å)  energy (eV)
2.78          -0.115
2.98          -0.227
3.18          -0.253
3.38          -0.240
3.58          -0.212
3.88          -0.166
4.18          -0.126
4.68          -0.080
5.18          -0.052
6.18          -0.025
7.18          -0.014
9.18          -0.005

O=NCCF and COC=O, C···O

distance (Å)  energy (eV)
2.78          -0.124
2.98          -0.201
3.18          -0.219
3.38          -0.209
3.58          -0.187
3.88          -0.152
4.18          -0.120
4.68          -0.081
5.18          -0.057
6.18          -0.030
7.18          -0.018
9.18          -0.008

[SH-] and CCl, S···C

distance (Å)  energy (eV)
2.89          -0.351
3.09          -0.429
3.29          -0.448
3.49          -0.437
3.69          -0.411
3.99          -0.363
4.29          -0.316
4.79          -0.248
5.29          -0.196
6.29          -0.127
7.29          -0.092
9.29          -0.055